## Bond strengths (calculated, gas phase, 298.15 K, some bonds left out, machine-learned potential, ±0.02 eV)

### formylcyclopentane, O=CC1CCCC1

bond	radicals formed	bond dissociation enthalpy (eV)
C-C	formyl radical, [CH]=O + [CH]1CCCC1	3.495
C-H	O=C[C]1CCCC1 + hydrogen atom, [H]	3.712
C-H	O=[C]C1CCCC1 + hydrogen atom, [H]	3.873
C-H	O=CC1[CH]CCC1 + hydrogen atom, [H]	4.197
C-H	O=CC1C[CH]CC1 + hydrogen atom, [H]	4.201

### CC(C)C1CC(S)CO1

bond	radicals formed	bond dissociation enthalpy (eV)
C-S	CC(C)C1C[CH]CO1 + sulfanyl radical, [SH]	3.145
C-C	isopropyl radical, C[CH]C + SC1C[CH]OC1	3.657
S-H	CC(C)C1CC([S])CO1 + hydrogen atom, [H]	3.802
C-C	methyl radical, [CH3] + C[CH]C1CC(S)CO1	3.881
C-H	CC(C)C1CC(S)[CH]O1 + hydrogen atom, [H]	3.979
C-H	CC(C)C1C[C](S)CO1 + hydrogen atom, [H]	4.017
C-H	CC(C)[C]1CC(S)CO1 + hydrogen atom, [H]	4.054
C-H	CC(C)C1[CH]C(S)CO1 + hydrogen atom, [H]	4.200
C-H	C[C](C)C1CC(S)CO1 + hydrogen atom, [H]	4.237
C-H	[CH2]C(C)C1CC(S)CO1 + hydrogen atom, [H]	4.417

### O=C(NCCl)c1cccc(O)c1

bond	radicals formed	bond dissociation enthalpy (eV)
C-Cl	[CH2]NC(=O)c1cccc(O)c1 + chlorine atom, [Cl]	3.360
O-H	[O]c1cccc(C(=O)NCCl)c1 + hydrogen atom, [H]	3.862
C-N	[NH]C(=O)c1cccc(O)c1 + [CH2]Cl	4.043
C-H	O=C(N[CH]Cl)c1cccc(O)c1 + hydrogen atom, [H]	4.089
C-N	O=[C]c1cccc(O)c1 + [NH]CCl	4.152
C-C	O=[C]NCCl + Oc1c[c]ccc1	4.452
N-H	O=C([N]CCl)c1cccc(O)c1 + hydrogen atom, [H]	4.715
C-H	O=C(NCCl)c1[c]ccc(O)c1 + hydrogen atom, [H]	4.844
C-O	O=C(NCCl)c1c[c]ccc1 + hydroxyl radical, [OH]	4.868
C-H	O=C(NCCl)c1c[c]cc(O)c1 + hydrogen atom, [H]	4.905
C-H	O=C(NCCl)c1[c]c(O)ccc1 + hydrogen atom, [H]	4.921
C-H	O=C(NCCl)c1cc[c]c(O)c1 + hydrogen atom, [H]	4.953

### OCCC1CCC1CCl

bond	radicals formed	bond dissociation enthalpy (eV)
C-Cl	[CH2]C1CCC1CCO + chlorine atom, [Cl]	3.652
C-C	[CH2]O + [CH2]C1CCC1CCl	3.731
C-C	[CH2]CO + ClCC1[CH]CC1	3.968
C-C	OCCC1[CH]CC1 + [CH2]Cl	3.975
C-H	O[CH]CC1CCC1CCl + hydrogen atom, [H]	4.099
C-O	hydroxyl radical, [OH] + [CH2]CC1CCC1CCl	4.100
C-H	OCCC1CCC1[CH]Cl + hydrogen atom, [H]	4.157
C-H	OCCC1CC[C]1CCl + hydrogen atom, [H]	4.234
C-H	OCC[C]1CCC1CCl + hydrogen atom, [H]	4.238
C-H	OC[CH]C1CCC1CCl + hydrogen atom, [H]	4.287
C-H	OCCC1C[CH]C1CCl + hydrogen atom, [H]	4.364
C-H	OCCC1[CH]CC1CCl + hydrogen atom, [H]	4.371
O-H	[O]CCC1CCC1CCl + hydrogen atom, [H]	4.584

### C#CC1CCCCC1C(C)C

bond	radicals formed	bond dissociation enthalpy (eV)
C-C	C#CC1[CH]CCCC1 + isopropyl radical, C[CH]C	3.756
C-C	C#CC1CCCCC1[CH]C + methyl radical, [CH3]	3.782
C-H	C#C[C]1CCCCC1C(C)C + hydrogen atom, [H]	3.785
C-H	C#CC1CCCCC1[C](C)C + hydrogen atom, [H]	4.160
C-H	C#CC1CCCC[C]1C(C)C + hydrogen atom, [H]	4.254
C-H	C#CC1CCC[CH]C1C(C)C + hydrogen atom, [H]	4.279
C-H	C#CC1CC[CH]CC1C(C)C + hydrogen atom, [H]	4.284
C-H	C#CC1C[CH]CCC1C(C)C + hydrogen atom, [H]	4.299
C-H	C#CC1[CH]CCCC1C(C)C + hydrogen atom, [H]	4.340
C-H	C#CC1CCCCC1C([CH2])C + hydrogen atom, [H]	4.388
C-C	[C]#C + CC(C)C1[CH]CCCC1	5.395
C-H	[C]#CC1CCCCC1C(C)C + hydrogen atom, [H]	5.755

### C#Cc1cccc(F)c1OC(C)=O

bond	radicals formed	bond dissociation enthalpy (eV)
C-O	C#Cc1cccc(F)c1[O] + acetyl radical, C[C]=O	3.264
C-C	C#Cc1cccc(F)c1O[C]=O + methyl radical, [CH3]	4.146
C-H	C#Cc1cccc(F)c1OC([CH2])=O + hydrogen atom, [H]	4.289
C-O	C#Cc1[c]c(F)ccc1 + CC([O])=O	4.383
C-H	C#Cc1c[c]cc(F)c1OC(C)=O + hydrogen atom, [H]	4.932
C-H	C#Cc1[c]ccc(F)c1OC(C)=O + hydrogen atom, [H]	4.985
C-H	C#Cc1cc[c]c(F)c1OC(C)=O + hydrogen atom, [H]	5.009
C-F	C#Cc1ccc[c]c1OC(C)=O + fluorine atom, [F]	5.450
C-H	[C]#Cc1cccc(F)c1OC(C)=O + hydrogen atom, [H]	5.697
C-C	[C]#C + CC(=O)Oc1[c]cccc1F	6.110

### CC(C)(C)COC(=O)CN

bond	radicals formed	bond dissociation enthalpy (eV)
C-H	CC(C)(C)COC(=O)[CH]N + hydrogen atom, [H]	3.510
C-N	[CH2]C(=O)OCC(C)(C)C + amino radical, [NH2]	3.578
C-C	CC(C)(C)CO[C]=O + [CH2]N	3.748
C-C	tert-butyl radical, C[C](C)C + [CH2]OC(=O)CN	3.803
C-C	methyl radical, [CH3] + C[C](C)COC(=O)CN	3.827
C-H	CC(C)(C)[CH]OC(=O)CN + hydrogen atom, [H]	4.288
C-O	CC(C)(C)C[O] + NC[C]=O	4.292
N-H	CC(C)(C)COC(=O)C[NH] + hydrogen atom, [H]	4.358
C-H	[CH2]C(C)(C)COC(=O)CN + hydrogen atom, [H]	4.458

### CCOC(=O)NCc1ccccc1

bond	radicals formed	bond dissociation enthalpy (eV)
C-H	CCOC(=O)N[CH]c1ccccc1 + hydrogen atom, [H]	3.572
C-N	CCOC([NH])=O + benzyl radical, [CH2]c1ccccc1	3.628
C-O	ethyl radical, [CH2]C + [O]C(=O)NCc1ccccc1	3.884
C-C	methyl radical, [CH3] + [CH2]OC(=O)NCc1ccccc1	3.906
C-C	[CH2]NC(=O)OCC + phenyl radical, [c]1ccccc1	4.179
C-H	C[CH]OC(=O)NCc1ccccc1 + hydrogen atom, [H]	4.234
C-O	CC[O] + O=[C]NCc1ccccc1	4.318
C-N	CCO[C]=O + [NH]Cc1ccccc1	4.412
C-H	[CH2]COC(=O)NCc1ccccc1 + hydrogen atom, [H]	4.461
N-H	CCOC(=O)[N]Cc1ccccc1 + hydrogen atom, [H]	4.654
C-H	CCOC(=O)NCc1[c]cccc1 + hydrogen atom, [H]	4.874
C-H	CCOC(=O)NCc1c[c]ccc1 + hydrogen atom, [H]	4.879
C-H	CCOC(=O)NCc1cc[c]cc1 + hydrogen atom, [H]	4.891